## Calculated reaction enthalpies from bond strengths (gas phase, 298.15 K, bond dissociation enthalpies in kJ/mol, from a machine-learned potential, ±2 kJ/mol)

CSCCBr + methane (C) -> CCCSC + hydrogen bromide (Br): ΔH -3 kJ/mol
  broken: C-Br in CSCCBr 294, C-H in methane (C) 438
  formed: C-C in CCCSC 370, Br-H in hydrogen bromide (Br) 365

Clc1ccc(CCBr)cc1 + bromine (BrBr) -> BrCCBr + Clc1ccc(Br)cc1: ΔH -15 kJ/mol
  broken: C-C in Clc1ccc(CCBr)cc1 424, Br-Br in bromine (BrBr) 192
  formed: C-Br in BrCCBr 287, C-Br in Clc1ccc(Br)cc1 344